Enthalpies of homolysis, calculated (isolated molecules, 298.15 K, some bonds left out, machine-learned potential, ±0.5 kcal/mol)

CC(C)c1nccc(C(F)(F)F)n1

bond	radicals formed	enthalpy of homolysis (kcal/mol)
C-F	CC(C)c1nccc([C](F)F)n1 + [F]	118.2
C-H	CC(C)c1nc[c]c(C(F)(F)F)n1 + [H]	115.9
C-H	CC(C)c1n[c]cc(C(F)(F)F)n1 + [H]	106.7
C-H	[CH2]C(C)c1nccc(C(F)(F)F)n1 + [H]	102.5
C-C	CC(C)c1n[c]ccn1 + F[C](F)F	102.1
C-C	C[CH]C + FC(F)(F)c1ccn[c]n1	102.1
C-C	[CH3] + C[CH]c1nccc(C(F)(F)F)n1	77.8

NC(=O)CO[N+](=O)[O-]

bond	radicals formed	enthalpy of homolysis (kcal/mol)
N-H	[NH]C(=O)CO[N+](=O)[O-] + [H]	113.8
C-N	[NH2] + O=[C]CO[N+](=O)[O-]	100.8
C-C	N[C]=O + [CH2]O[N+](=O)[O-]	85.5
C-O	[CH2]C(N)=O + [O][N+](=O)[O-]	77.6
N-O	NC(=O)C[O] + O=[N+][O-]	38.5